**Conformers of COc1noc(C(C)(C)C)n1, calculated (isolated molecules, atoms numbered as in the SMILES, hydrogens last, ±0.004 eV)**

| conformer | shape | relative energy (eV) |
| --- | --- | --- |
| 1 | C1-O2-C3-N4 0°; O5-C6-C7-C8 -180° | 0.000 |
| 2 | C1-O2-C3-N4 -179°; O5-C6-C7-C8 -60° | 0.075 |